**Bond lengths and angles (calculated, isolated molecules, atoms numbered as in the SMILES, hydrogens last)**

NN[C@H]1CC[C@H]2Nc3nnsc3[C@@]21Cl

{"bond": "N1-N2", "length_angstrom": 1.432}
{"bond": "N2-C3", "length_angstrom": 1.440}
{"bond": "C3-C4", "length_angstrom": 1.558}
{"bond": "C4-C5", "length_angstrom": 1.562}
{"bond": "C5-C6", "length_angstrom": 1.512}
{"bond": "C6-N7", "length_angstrom": 1.468}
{"bond": "N7-C8", "length_angstrom": 1.402}
{"bond": "C8:N9", "length_angstrom": 1.349}
{"bond": "N9:N10", "length_angstrom": 1.298}
{"bond": "N10:S11", "length_angstrom": 1.691}
{"bond": "S11:C12", "length_angstrom": 1.679}
{"bond": "C12-C13", "length_angstrom": 1.483}
{"bond": "C13-Cl14", "length_angstrom": 1.831}
{"bond": "C13-C3", "length_angstrom": 1.532}
{"bond": "C13-C6", "length_angstrom": 1.531}
{"bond": "C12:C8", "length_angstrom": 1.381}
{"bond": "N1-H15", "length_angstrom": 1.010}
{"bond": "N1-H16", "length_angstrom": 1.015}
{"bond": "N2-H17", "length_angstrom": 1.014}
{"bond": "C3-H18", "length_angstrom": 1.091}
{"bond": "C4-H19", "length_angstrom": 1.089}
{"bond": "C4-H20", "length_angstrom": 1.087}
{"bond": "C5-H21", "length_angstrom": 1.087}
{"bond": "C5-H22", "length_angstrom": 1.087}
{"bond": "C6-H23", "length_angstrom": 1.101}
{"bond": "N7-H24", "length_angstrom": 1.010}

{"angle": "N1-N2-C3", "value_degrees": 109.3}
{"angle": "N2-C3-C4", "value_degrees": 111.6}
{"angle": "N2-C3-C13", "value_degrees": 118.3}
{"angle": "C4-C3-C13", "value_degrees": 101.9}
{"angle": "C3-C4-C5", "value_degrees": 108.2}
{"angle": "C4-C5-C6", "value_degrees": 100.6}
{"angle": "C5-C6-N7", "value_degrees": 127.5}
{"angle": "C5-C6-C13", "value_degrees": 104.2}
{"angle": "N7-C6-C13", "value_degrees": 104.5}
{"angle": "C6-N7-C8", "value_degrees": 100.9}
{"angle": "N7-C8-N9", "value_degrees": 130.2}
{"angle": "N7-C8-C12", "value_degrees": 113.5}
{"angle": "N9-C8-C12", "value_degrees": 116.2}
{"angle": "C8-N9-N10", "value_degrees": 111.6}

NN[C@H]1CC[C@@H]2Nc3nnsc3[C@]12Cl

{"bond": "N1-N2", "length_angstrom": 1.432}
{"bond": "N2-C3", "length_angstrom": 1.437}
{"bond": "C3-C4", "length_angstrom": 1.522}
{"bond": "C4-C5", "length_angstrom": 1.526}
{"bond": "C5-C6", "length_angstrom": 1.533}
{"bond": "C6-N7", "length_angstrom": 1.477}
{"bond": "N7-C8", "length_angstrom": 1.394}
{"bond": "C8:N9", "length_angstrom": 1.354}
{"bond": "N9:N10", "length_angstrom": 1.295}
{"bond": "N10:S11", "length_angstrom": 1.693}
{"bond": "S11:C12", "length_angstrom": 1.681}
{"bond": "C12-C13", "length_angstrom": 1.478}
{"bond": "C13-Cl14", "length_angstrom": 1.814}
{"bond": "C13-C3", "length_angstrom": 1.559}
{"bond": "C13-C6", "length_angstrom": 1.574}
{"bond": "C12:C8", "length_angstrom": 1.369}
{"bond": "N1-H15", "length_angstrom": 1.010}
{"bond": "N1-H16", "length_angstrom": 1.015}
{"bond": "N2-H17", "length_angstrom": 1.014}
{"bond": "C3-H18", "length_angstrom": 1.092}
{"bond": "C4-H19", "length_angstrom": 1.087}
{"bond": "C4-H20", "length_angstrom": 1.094}
{"bond": "C5-H21", "length_angstrom": 1.088}
{"bond": "C5-H22", "length_angstrom": 1.091}
{"bond": "C6-H23", "length_angstrom": 1.088}
{"bond": "N7-H24", "length_angstrom": 1.009}

{"angle": "N1-N2-C3", "value_degrees": 109.9}
{"angle": "N2-C3-C4", "value_degrees": 113.7}
{"angle": "N2-C3-C13", "value_degrees": 118.0}
{"angle": "C4-C3-C13", "value_degrees": 103.3}
{"angle": "C3-C4-C5", "value_degrees": 102.4}
{"angle": "C4-C5-C6", "value_degrees": 104.3}
{"angle": "C5-C6-N7", "value_degrees": 114.0}
{"angle": "C5-C6-C13", "value_degrees": 104.4}
{"angle": "N7-C6-C13", "value_degrees": 107.7}
{"angle": "C6-N7-C8", "value_degrees": 105.7}
{"angle": "N7-C8-N9", "value_degrees": 129.2}
{"angle": "N7-C8-C12", "value_degrees": 114.6}
{"angle": "N9-C8-C12", "value_degrees": 116.1}
{"angle": "C8-N9-N10", "value_degrees": 111.6}

NN[C@H]1CC[C@@H]2OCC[C@H]12

{"bond": "N1-N2", "length_angstrom": 1.425}
{"bond": "N2-C3", "length_angstrom": 1.461}
{"bond": "C3-C4", "length_angstrom": 1.529}
{"bond": "C4-C5", "length_angstrom": 1.528}
{"bond": "C5-C6", "length_angstrom": 1.520}
{"bond": "C6-O7", "length_angstrom": 1.428}
{"bond": "O7-C8", "length_angstrom": 1.416}
{"bond": "C8-C9", "length_angstrom": 1.520}
{"bond": "C9-C10", "length_angstrom": 1.536}
{"bond": "C10-C3", "length_angstrom": 1.533}
{"bond": "C10-C6", "length_angstrom": 1.554}
{"bond": "N1-H11", "length_angstrom": 1.018}
{"bond": "N1-H12", "length_angstrom": 1.010}
{"bond": "N2-H13", "length_angstrom": 1.011}
{"bond": "C3-H14", "length_angstrom": 1.101}
{"bond": "C4-H15", "length_angstrom": 1.089}
{"bond": "C4-H16", "length_angstrom": 1.091}
{"bond": "C5-H17", "length_angstrom": 1.088}
{"bond": "C5-H18", "length_angstrom": 1.089}
{"bond": "C6-H19", "length_angstrom": 1.093}
{"bond": "C8-H20", "length_angstrom": 1.097}
{"bond": "C8-H21", "length_angstrom": 1.087}
{"bond": "C9-H22", "length_angstrom": 1.091}
{"bond": "C9-H23", "length_angstrom": 1.088}
{"bond": "C10-H24", "length_angstrom": 1.091}

{"angle": "N1-N2-C3", "value_degrees": 114.3}
{"angle": "N2-C3-C4", "value_degrees": 110.2}
{"angle": "N2-C3-C10", "value_degrees": 108.6}
{"angle": "C4-C3-C10", "value_degrees": 103.8}
{"angle": "C3-C4-C5", "value_degrees": 103.3}
{"angle": "C4-C5-C6", "value_degrees": 103.4}
{"angle": "C5-C6-O7", "value_degrees": 109.4}
{"angle": "C5-C6-C10", "value_degrees": 106.4}
{"angle": "O7-C6-C10", "value_degrees": 105.8}
{"angle": "C6-O7-C8", "value_degrees": 106.5}
{"angle": "O7-C8-C9", "value_degrees": 104.0}
{"angle": "C8-C9-C10", "value_degrees": 102.3}
{"angle": "C9-C10-C3", "value_degrees": 114.6}
{"angle": "C9-C10-C6", "value_degrees": 103.7}

NN[C@H]1CC[C@@H]2OCC[C@@H]12

{"bond": "N1-N2", "length_angstrom": 1.426}
{"bond": "N2-C3", "length_angstrom": 1.459}
{"bond": "C3-C4", "length_angstrom": 1.564}
{"bond": "C4-C5", "length_angstrom": 1.554}
{"bond": "C5-C6", "length_angstrom": 1.508}
{"bond": "C6-O7", "length_angstrom": 1.411}
{"bond": "O7-C8", "length_angstrom": 1.444}
{"bond": "C8-C9", "length_angstrom": 1.554}
{"bond": "C9-C10", "length_angstrom": 1.517}
{"bond": "C10-C3", "length_angstrom": 1.524}
{"bond": "C10-C6", "length_angstrom": 1.509}
{"bond": "N1-H11", "length_angstrom": 1.010}
{"bond": "N1-H12", "length_angstrom": 1.018}
{"bond": "N2-H13", "length_angstrom": 1.011}
{"bond": "C3-H14", "length_angstrom": 1.099}
{"bond": "C4-H15", "length_angstrom": 1.091}
{"bond": "C4-H16", "length_angstrom": 1.088}
{"bond": "C5-H17", "length_angstrom": 1.087}
{"bond": "C5-H18", "length_angstrom": 1.090}
{"bond": "C6-H19", "length_angstrom": 1.099}
{"bond": "C8-H20", "length_angstrom": 1.089}
{"bond": "C8-H21", "length_angstrom": 1.090}
{"bond": "C9-H22", "length_angstrom": 1.090}
{"bond": "C9-H23", "length_angstrom": 1.088}
{"bond": "C10-H24", "length_angstrom": 1.096}

{"angle": "N1-N2-C3", "value_degrees": 113.8}
{"angle": "N2-C3-C4", "value_degrees": 110.0}
{"angle": "N2-C3-C10", "value_degrees": 112.3}
{"angle": "C4-C3-C10", "value_degrees": 102.0}
{"angle": "C3-C4-C5", "value_degrees": 107.8}
{"angle": "C4-C5-C6", "value_degrees": 100.0}
{"angle": "C5-C6-O7", "value_degrees": 121.1}
{"angle": "C5-C6-C10", "value_degrees": 103.0}
{"angle": "O7-C6-C10", "value_degrees": 104.5}
{"angle": "C6-O7-C8", "value_degrees": 105.3}
{"angle": "O7-C8-C9", "value_degrees": 107.9}
{"angle": "C8-C9-C10", "value_degrees": 100.1}
{"angle": "C9-C10-C3", "value_degrees": 129.3}
{"angle": "C9-C10-C6", "value_degrees": 99.9}

NN[C@H]1CCC[C@H](C=O)C1

{"bond": "N1-N2", "length_angstrom": 1.428}
{"bond": "N2-C3", "length_angstrom": 1.459}
{"bond": "C3-C4", "length_angstrom": 1.521}
{"bond": "C4-C5", "length_angstrom": 1.525}
{"bond": "C5-C6", "length_angstrom": 1.525}
{"bond": "C6-C7", "length_angstrom": 1.533}
{"bond": "C7-C8", "length_angstrom": 1.509}
{"bond": "C8=O9", "length_angstrom": 1.207}
{"bond": "C7-C10", "length_angstrom": 1.524}
{"bond": "C10-C3", "length_angstrom": 1.524}
{"bond": "N1-H11", "length_angstrom": 1.018}
{"bond": "N1-H12", "length_angstrom": 1.010}
{"bond": "N2-H13", "length_angstrom": 1.011}
{"bond": "C3-H14", "length_angstrom": 1.101}
{"bond": "C4-H15", "length_angstrom": 1.094}
{"bond": "C4-H16", "length_angstrom": 1.093}
{"bond": "C5-H17", "length_angstrom": 1.094}
{"bond": "C5-H18", "length_angstrom": 1.090}
{"bond": "C6-H19", "length_angstrom": 1.092}
{"bond": "C6-H20", "length_angstrom": 1.093}
{"bond": "C7-H21", "length_angstrom": 1.097}
{"bond": "C8-H22", "length_angstrom": 1.108}
{"bond": "C10-H23", "length_angstrom": 1.093}
{"bond": "C10-H24", "length_angstrom": 1.090}

{"angle": "N1-N2-C3", "value_degrees": 114.0}
{"angle": "N2-C3-C4", "value_degrees": 109.2}
{"angle": "N2-C3-C10", "value_degrees": 109.9}
{"angle": "C4-C3-C10", "value_degrees": 110.5}
{"angle": "C3-C4-C5", "value_degrees": 110.9}
{"angle": "C4-C5-C6", "value_degrees": 110.9}
{"angle": "C5-C6-C7", "value_degrees": 111.3}
{"angle": "C6-C7-C8", "value_degrees": 110.1}
{"angle": "C6-C7-C10", "value_degrees": 112.0}
{"angle": "C8-C7-C10", "value_degrees": 112.8}
{"angle": "C7-C8-O9", "value_degrees": 125.3}
{"angle": "C7-C10-C3", "value_degrees": 112.3}

NN[C@H]1CCC[C@H](CC(=O)c2cnccc2S(N)(=O)=O)C1

{"bond": "N1-N2", "length_angstrom": 1.431}
{"bond": "N2-C3", "length_angstrom": 1.464}
{"bond": "C3-C4", "length_angstrom": 1.530}
{"bond": "C4-C5", "length_angstrom": 1.526}
{"bond": "C5-C6", "length_angstrom": 1.525}
{"bond": "C6-C7", "length_angstrom": 1.525}
{"bond": "C7-C8", "length_angstrom": 1.518}
{"bond": "C8-C9", "length_angstrom": 1.504}
{"bond": "C9=O10", "length_angstrom": 1.216}
{"bond": "C9-C11", "length_angstrom": 1.503}
{"bond": "C11:C12", "length_angstrom": 1.394}
{"bond": "C12:N13", "length_angstrom": 1.335}
{"bond": "N13:C14", "length_angstrom": 1.332}
{"bond": "C14:C15", "length_angstrom": 1.392}
{"bond": "C15:C16", "length_angstrom": 1.383}
{"bond": "C16-S17", "length_angstrom": 1.774}
{"bond": "S17-N18", "length_angstrom": 1.627}
{"bond": "S17=O19", "length_angstrom": 1.428}
{"bond": "S17=O20", "length_angstrom": 1.426}
{"bond": "C7-C21", "length_angstrom": 1.530}
{"bond": "C21-C3", "length_angstrom": 1.537}
{"bond": "C16:C11", "length_angstrom": 1.396}
{"bond": "N1-H22", "length_angstrom": 1.016}
{"bond": "N1-H23", "length_angstrom": 1.010}
{"bond": "N2-H24", "length_angstrom": 1.014}
{"bond": "C3-H25", "length_angstrom": 1.094}
{"bond": "C4-H26", "length_angstrom": 1.095}
{"bond": "C4-H27", "length_angstrom": 1.090}
{"bond": "C5-H28", "length_angstrom": 1.089}
{"bond": "C5-H29", "length_angstrom": 1.091}
{"bond": "C6-H30", "length_angstrom": 1.097}
{"bond": "C6-H31", "length_angstrom": 1.092}
{"bond": "C7-H32", "length_angstrom": 1.089}
{"bond": "C8-H33", "length_angstrom": 1.094}
{"bond": "C8-H34", "length_angstrom": 1.097}
{"bond": "C12-H35", "length_angstrom": 1.083}
{"bond": "C14-H36", "length_angstrom": 1.082}
{"bond": "C15-H37", "length_angstrom": 1.080}
{"bond": "N18-H38", "length_angstrom": 1.009}
{"bond": "N18-H39", "length_angstrom": 1.013}
{"bond": "C21-H40", "length_angstrom": 1.097}
{"bond": "C21-H41", "length_angstrom": 1.094}

{"angle": "N1-N2-C3", "value_degrees": 113.5}
{"angle": "N2-C3-C4", "value_degrees": 112.6}
{"angle": "N2-C3-C21", "value_degrees": 115.5}
{"angle": "C4-C3-C21", "value_degrees": 111.2}
{"angle": "C3-C4-C5", "value_degrees": 114.7}
{"angle": "C4-C5-C6", "value_degrees": 111.0}
{"angle": "C5-C6-C7", "value_degrees": 110.3}
{"angle": "C6-C7-C8", "value_degrees": 111.7}
{"angle": "C6-C7-C21", "value_degrees": 109.7}
{"angle": "C8-C7-C21", "value_degrees": 110.5}
{"angle": "C7-C8-C9", "value_degrees": 113.9}
{"angle": "C8-C9-O10", "value_degrees": 123.0}
{"angle": "C8-C9-C11", "value_degrees": 117.0}
{"angle": "O10-C9-C11", "value_degrees": 120.0}